Electron affinities of radicals (calculated, gas phase, 298.15 K, machine-learned potential, ±2 kJ/mol)

{"radical": "[CH2]C(=O)c1cc(C(=O)OC)on1", "anion": "[CH2-]C(=O)c1cc(C(=O)OC)on1", "electron_affinity_kj_per_mol": 231.6}